Calculated proton affinities (isolated molecules, 298.15 K, ±2 kJ/mol):

**NNc1c(S(=O)(=O)CCl)nnc(O)c1O**

ion formed: atom, proton affinity (kJ/mol)
NNc1c(S(=O)(=O)CCl)n[nH+]c(O)c1O: N, 943.4
NNc1c(S(=O)(=O)CCl)[nH+]nc(O)c1O: N, 926.6
[NH3+]Nc1c(S(=O)(=O)CCl)nnc(O)c1O: N, 871.5
N[NH2+]c1c(S(=O)(=O)CCl)nnc(O)c1O: N, 856.3
NNc1c(S(=O)(=O)CCl)nnc([OH2+])c1O: O, 737.2

**C=CCC1CCC(CC#N)C1=O**

C=CCC1CCC(CC#N)C1=[OH+]: O, 832.4
C=CCC1CCC(CC#[NH+])C1=O: N, 819.3

**CS(=O)(=O)c1ccc(C(=O)O)nn1**

CS(=O)(=O)c1ccc(C(=O)O)[nH+]n1: N, 865.3
CS(=O)(=O)c1ccc(C(=O)O)n[nH+]1: N, 859.5
CS(=O)(=O)c1ccc(C(O)=[OH+])nn1: O, 794.6
CS(=O)(=[OH+])c1ccc(C(=O)O)nn1: O, 792.3

**C1CC2CONC2CS1**

C1CC2CO[NH2+]C2CS1: N, 928.8
C1CC2CONC2C[SH+]1: S, 842.8
C1CC2C[OH+]NC2CS1: O, 827.9

**C=CN(O)C1CCCN(C(F)(F)F)C1C(CO)[N+](=O)[O-]**

C=C[NH+](O)C1CCCN(C(F)(F)F)C1C(CO)[N+](=O)[O-]: N, 892.9
C=CN(O)C1CCC[NH+](C(F)(F)F)C1C(CO)[N+](=O)[O-]: N, 859.2
C=CN([OH2+])C1CCCN(C(F)(F)F)C1C(CO)[N+](=O)[O-]: O, 798.5

**COC(=O)CCC#N**

COC(=O)CCC#[NH+]: N, 813.8
COC(=[OH+])CCC#N: O, 812.4
C[OH+]C(=O)CCC#N: O, 744.6

**C#Cc1cccc(C(=O)NC[N+](=O)[O-])c1**

C#Cc1cccc(C(=[OH+])NC[N+](=O)[O-])c1: O, 851.8

**COCC1CS1**

COCC1C[SH+]1: S, 850.9
C[OH+]CC1CS1: O, 835.8

**C=CCC1C(=O)OCC1F**

C=CCC1C(=[OH+])OCC1F: O, 845.5

**COC(Cc1ccccc1)c1ccccc1**

C[OH+]C(Cc1ccccc1)c1ccccc1: O, 863.6

**C#Cc1cccnc1SC**

C#Cc1ccc[nH+]c1SC: N, 930.8
C#Cc1cccnc1[SH+]C: S, 833.1

**O=C(O)c1cnccc1Cc1ncc[nH]1**

O=C(O)c1cnccc1Cc1[nH]cc[nH+]1: N, 978.9
O=C(O)c1c[nH+]ccc1Cc1ncc[nH]1: N, 931.4